Enthalpies of homolysis of O=C(OCCO)C(O)[N+](=O)[O-] (calculated, isolated molecules, 298.15 K, from a machine-learned potential, ±0.02 eV)

{"bond": "C-O", "radicals_formed": "O=[C]C(O)[N+](=O)[O-] + [O]CCO", "enthalpy_of_homolysis_ev": 4.409}
{"bond": "C-O", "radicals_formed": "[O]C(=O)C(O)[N+](=O)[O-] + [CH2]CO", "enthalpy_of_homolysis_ev": 4.119}
{"bond": "C-C", "radicals_formed": "[CH2]OC(=O)C(O)[N+](=O)[O-] + [CH2]O", "enthalpy_of_homolysis_ev": 3.815}
{"bond": "C-O", "radicals_formed": "[CH2]COC(=O)C(O)[N+](=O)[O-] + hydroxyl radical, [OH]", "enthalpy_of_homolysis_ev": 4.104}
{"bond": "C-C", "radicals_formed": "O=[C]OCCO + O=[N+]([O-])[CH]O", "enthalpy_of_homolysis_ev": 3.293}
{"bond": "C-O", "radicals_formed": "O=C([CH][N+](=O)[O-])OCCO + hydroxyl radical, [OH]", "enthalpy_of_homolysis_ev": 4.147}
{"bond": "C-H", "radicals_formed": "O=C(O[CH]CO)C(O)[N+](=O)[O-] + hydrogen atom, [H]", "enthalpy_of_homolysis_ev": 4.338}
{"bond": "C-H", "radicals_formed": "O=C(OC[CH]O)C(O)[N+](=O)[O-] + hydrogen atom, [H]", "enthalpy_of_homolysis_ev": 3.967}
{"bond": "O-H", "radicals_formed": "[O]CCOC(=O)C(O)[N+](=O)[O-] + hydrogen atom, [H]", "enthalpy_of_homolysis_ev": 4.621}
{"bond": "C-H", "radicals_formed": "O=C(OCCO)[C](O)[N+](=O)[O-] + hydrogen atom, [H]", "enthalpy_of_homolysis_ev": 3.946}
{"bond": "O-H", "radicals_formed": "[O]C(C(=O)OCCO)[N+](=O)[O-] + hydrogen atom, [H]", "enthalpy_of_homolysis_ev": 4.818}
{"bond": "C-N", "radicals_formed": "O=C([CH]O)OCCO + O=[N+][O-]", "enthalpy_of_homolysis_ev": 1.851}